Calculated electron affinities of radicals (isolated molecules, 298.15 K, from a machine-learned potential, ±0.4 kcal/mol)

{"radical": "C[C](C=O)N=O", "anion": "C[C-](C=O)N=O", "electron_affinity_kcal_per_mol": 55.9}